Calculated conformers (isolated molecules, atoms numbered as in the SMILES, hydrogens last, ±0.1 kcal/mol)

CN[C@@H]1CC[C@@H]2C[C@@H](OC(=O)[C@@]34CCC[C@@H]3CNCC4)C[C@@]2(C)C1

conformer: shape | ΔE (kcal/mol)
- 1: C1-N2-C3-C4 -72°; C7-C8-O9-C10 -77°; C8-O9-C10-O11 -2°; O9-C10-C12-C13 -176°; N2 on C3 axial; C7 on C6 equatorial; C21 on C22 equatorial; C23 on C22 axial; C10 on C12 equatorial; C13 on C12 axial; C15 on C16 equatorial | 0.00
- 2: C1-N2-C3-C4 -170°; C7-C8-O9-C10 -79°; C8-O9-C10-O11 -2°; O9-C10-C12-C13 38° | 0.32
- 3: C1-N2-C3-C4 -71°; C7-C8-O9-C10 -78°; C8-O9-C10-O11 0°; O9-C10-C12-C13 26°; N2 on C3 axial; C7 on C6 equatorial; C21 on C22 equatorial; C23 on C22 axial; C10 on C12 equatorial; C13 on C12 axial; C15 on C16 equatorial | 0.67
- 4: C1-N2-C3-C4 -171°; C7-C8-O9-C10 -170°; C8-O9-C10-O11 0°; O9-C10-C12-C13 65° | 1.51
- 5: C1-N2-C3-C4 -170°; C7-C8-O9-C10 -170°; C8-O9-C10-O11 2°; O9-C10-C12-C13 -162° | 1.54

CN[C@@H]1CC[C@@H]2C[C@H](OC(=O)[C@]34CCC[C@@H]3CNCC4)C[C@]2(C)C1

- 1: C1-N2-C3-C4 -64°; C7-C8-O9-C10 167°; C8-O9-C10-O11 -3°; O9-C10-C12-C13 -79°; N2 on C3 equatorial; C7 on C6 axial; C21 on C22 equatorial; C23 on C22 axial; C10 on C12 axial; C13 on C12 equatorial; C15 on C16 equatorial | 0.00
- 2: C1-N2-C3-C4 -173°; C7-C8-O9-C10 80°; C8-O9-C10-O11 2°; O9-C10-C12-C13 -78° | 3.12
- 3: C1-N2-C3-C4 -69°; C7-C8-O9-C10 166°; C8-O9-C10-O11 -2°; O9-C10-C12-C13 -81° | 4.11
- 4: C1-N2-C3-C4 -67°; C7-C8-O9-C10 79°; C8-O9-C10-O11 2°; O9-C10-C12-C13 90° | 4.73
- 5: C1-N2-C3-C4 -174°; C7-C8-O9-C10 169°; C8-O9-C10-O11 -2°; O9-C10-C12-C13 8° | 4.83